Calculated bond lengths and angles of C=C(/C=C/CF)C(=O)OC (gas phase, atoms numbered as in the SMILES, hydrogens last):

| bond | length (Å) |
| --- | --- |
| C1=C2 | 1.344 |
| C2-C3 | 1.464 |
| C3=C4 | 1.336 |
| C4-C5 | 1.489 |
| C5-F6 | 1.384 |
| C2-C7 | 1.493 |
| C7=O8 | 1.208 |
| C7-O9 | 1.343 |
| O9-C10 | 1.430 |

| angle | value (degrees) |
| --- | --- |
| C1-C2-C3 | 119.7 |
| C1-C2-C7 | 119.5 |
| C3-C2-C7 | 120.8 |
| C2-C3-C4 | 128.0 |
| C3-C4-C5 | 122.9 |
| C4-C5-F6 | 111.9 |
| C2-C7-O8 | 125.1 |
| C2-C7-O9 | 112.5 |
| O8-C7-O9 | 122.4 |
| C7-O9-C10 | 114.3 |